**Bonds broken and formed (computed, gas phase, 298.15 K, bond dissociation enthalpies in kcal/mol, from a machine-learned potential, ±0.5 kcal/mol)**

BrCNCC1CC1 + N → NNCC1CC1 + CBr: ΔH 30.9 kcal/mol
  broken: N-C in BrCNCC1CC1 88.7, N-H in N 107.2
  formed: N-N in NNCC1CC1 64.4, C-H in CBr 100.6

CSC1CCC(Cc2ccccc2)CC1 + Cl → ClCc1ccccc1 + CSC1CCCCC1: ΔH 9.8 kcal/mol
  broken: C-C in CSC1CCC(Cc2ccccc2)CC1 77.6, Cl-H in Cl 103.0
  formed: C-Cl in ClCc1ccccc1 71.6, C-H in CSC1CCCCC1 99.2